Geometry of CC(C)(F)Cc1ccccc1, C10H13F (computed, isolated molecules, Å, at the energy minimum)

Rotational constants (GHz): 2.436, 0.651, 0.592

24
C10H13F
H 0.2452 -0.1406 2.0768
H 0.8651 1.4959 2.3497
C -2.8106 0.0839 -0.0695
C -0.5815 -0.5507 -1.5925
C 0.8272 1.1529 -0.3779
C -1.7805 -1.2220 -1.8033
H 0.2822 -0.7929 -2.1982
H 0.6368 2.1726 -0.0405
H -3.6777 0.3431 0.5215
H -1.8426 -1.9844 -2.5670
C -2.8992 -0.9081 -1.0396
H 1.3710 -1.5724 0.1805
C -1.6088 0.7519 0.1371
H 1.3917 1.2170 -1.3090
H -3.8336 -1.4250 -1.2055
F 2.8778 1.3133 0.7191
C 1.1358 0.4847 2.0494
C 2.2100 -0.8814 0.2407
H 1.8617 0.0922 2.7593
H 2.6963 -0.8320 -0.7325
H -1.5499 1.5298 0.8874
C 1.7352 0.4918 0.6608
C -0.4763 0.4407 -0.6162
H 2.9245 -1.2602 0.9693